Tautomers, computed (isolated molecules, 298.15 K, from a machine-learned potential, ±0.02 eV):

tautomer A	tautomer B	ΔH (A to B) (eV)	ΔG (A to B) (eV)
COc1cccc(C(N)=O)c1Cl	COc1cccc(C(=N)O)c1Cl	0.506	0.517
COc1cccc(Cc2ccccc2)c1S	COC1=CC=CC(Cc2ccccc2)C1=S	1.153	1.183
COc1cccc(OC(C)=O)c1O	C=C(O)OC1=CC=CC(OC)C1=O	2.172	2.201
COc1cccc(OC(C)=O)c1O	COC1C=CC=C(OC(C)=O)C1=O	1.036	1.030
COc1cccc(OC(C)=O)c1O	C=C(O)Oc1cccc(OC)c1O	1.087	1.109
COc1cccc([N+](=O)[O-])c1O	COC1C=CC=C([N+](=O)[O-])C1=O	1.377	1.327